## Conformers, computed (isolated molecules, atoms numbered as in the SMILES, hydrogens last, machine-learned potential, ±0.4 kJ/mol)

### N#CC[C@H](O)C(=O)C[C@H]1CO1

conformer,shape,relative energy (kJ/mol)
1,C2-C3-C4-O5 65°; C3-C4-O5-H15 -79°; C3-C4-C6-O7 -28°; C4-C6-C8-C9 -90°; C6-C8-C9-C10 -25°; hydrogen bond O5-H···O11 1.87 Å,0.00
2,C2-C3-C4-O5 -163°; C3-C4-O5-H15 -123°; C3-C4-C6-O7 119°; C4-C6-C8-C9 112°; C6-C8-C9-C10 -130°; hydrogen bond O5-H···O7 1.96 Å,0.15
3,C2-C3-C4-O5 65°; C3-C4-O5-H15 -173°; C3-C4-C6-O7 -70°; C4-C6-C8-C9 87°; C6-C8-C9-C10 -134°; hydrogen bond O5-H···O11 1.88 Å,2.04
4,C2-C3-C4-O5 67°; C3-C4-O5-H15 -115°; C3-C4-C6-O7 116°; C4-C6-C8-C9 92°; C6-C8-C9-C10 -160°; hydrogen bond O5-H···O7 2.00 Å,5.81
5,C2-C3-C4-O5 -62°; C3-C4-O5-H15 -67°; C3-C4-C6-O7 -30°; C4-C6-C8-C9 -91°; C6-C8-C9-C10 -38°; hydrogen bond O5-H···O11 2.00 Å,6.04

### N#CC[C@H](O)C(=O)C[C@@H]1CO1

conformer,shape,relative energy (kJ/mol)
1,C2-C3-C4-O5 -166°; C3-C4-O5-H15 -124°; C3-C4-C6-O7 119°; C4-C6-C8-C9 104°; C6-C8-C9-C10 43°; hydrogen bond O5-H···O7 1.96 Å,0.00
2,C2-C3-C4-O5 64°; C3-C4-O5-H15 -177°; C3-C4-C6-O7 -78°; C4-C6-C8-C9 88°; C6-C8-C9-C10 32°; hydrogen bond O5-H···O11 1.95 Å,1.68
3,C2-C3-C4-O5 73°; C3-C4-O5-H15 -126°; C3-C4-C6-O7 128°; C4-C6-C8-C9 -56°; C6-C8-C9-C10 146°; hydrogen bond O5-H···O7 1.98 Å,1.78
4,C2-C3-C4-O5 -168°; C3-C4-O5-H15 -120°; C3-C4-C6-O7 116°; C4-C6-C8-C9 -70°; C6-C8-C9-C10 133°; hydrogen bond O5-H···O7 1.96 Å,3.75
5,C2-C3-C4-O5 -62°; C3-C4-O5-H15 -64°; C3-C4-C6-O7 -51°; C4-C6-C8-C9 -85°; C6-C8-C9-C10 135°; hydrogen bond O5-H···O11 1.94 Å,6.42

### N#CC[C@H](O)C(=O)CCO

conformer,shape,relative energy (kJ/mol)
1,C2-C3-C4-O5 65°; C3-C4-O5-H14 -81°; C3-C4-C6-O7 -42°; C4-C6-C8-C9 -88°; C6-C8-C9-O10 68°; hydrogen bond O5-H···O10 1.84 Å; hydrogen bond O10-H···N1 2.18 Å,0.00
2,C2-C3-C4-O5 -164°; C3-C4-O5-H14 -125°; C3-C4-C6-O7 121°; C4-C6-C8-C9 -71°; C6-C8-C9-O10 64°; hydrogen bond O5-H···O7 1.94 Å,9.01
3,C2-C3-C4-O5 65°; C3-C4-O5-H14 -170°; C3-C4-C6-O7 -76°; C4-C6-C8-C9 96°; C6-C8-C9-O10 -61°; hydrogen bond O5-H···O10 1.91 Å,11.44
4,C2-C3-C4-O5 72°; C3-C4-O5-H14 -129°; C3-C4-C6-O7 130°; C4-C6-C8-C9 -66°; C6-C8-C9-O10 70°; hydrogen bond O5-H···O7 1.97 Å,14.30
5,C2-C3-C4-O5 -68°; C3-C4-O5-H14 171°; C3-C4-C6-O7 -50°; C4-C6-C8-C9 82°; C6-C8-C9-O10 -63°; hydrogen bond O5-H···O10 1.96 Å,15.81

### N#CC[C@H](O)C(=O)C[N+](=O)[O-]

conformer,shape,relative energy (kJ/mol)
1,C2-C3-C4-O5 65°; C3-C4-O5-H15 -177°; C3-C4-C6-O7 -73°; C4-C6-C8-N9 87°; C6-C8-N9-O10 -38°; hydrogen bond O5-H···O10 2.01 Å,0.00
2,C2-C3-C4-O5 -61°; C3-C4-O5-H15 58°; C3-C4-C6-O7 -60°; C4-C6-C8-N9 -65°; C6-C8-N9-O10 -23°,0.84
3,C2-C3-C4-O5 -62°; C3-C4-O5-H15 75°; C3-C4-C6-O7 -30°; C4-C6-C8-N9 50°; C6-C8-N9-O10 -153°,1.15
4,C2-C3-C4-O5 73°; C3-C4-O5-H15 -119°; C3-C4-C6-O7 120°; C4-C6-C8-N9 -41°; C6-C8-N9-O10 -75°; hydrogen bond O5-H···O7 2.02 Å,2.46

### N#CC[C@H](O)C(=O)Cc1ccc(C(F)(F)F)cc1

conformer,shape,relative energy (kJ/mol)
1,C2-C3-C4-O5 -165°; C3-C4-O5-H22 -116°; C3-C4-C6-O7 111°; C4-C6-C8-C9 -67°; C6-C8-C9-C10 -63°; hydrogen bond O5-H···O7 1.96 Å,0.00
2,C2-C3-C4-O5 -173°; C3-C4-O5-H22 -106°; C3-C4-C6-O7 100°; C4-C6-C8-C9 145°; C6-C8-C9-C10 71°; hydrogen bond O5-H···O7 2.01 Å,3.96
3,C2-C3-C4-O5 73°; C3-C4-O5-H22 -126°; C3-C4-C6-O7 128°; C4-C6-C8-C9 -51°; C6-C8-C9-C10 -60°; hydrogen bond O5-H···O7 1.98 Å,5.25
4,C2-C3-C4-O5 75°; C3-C4-O5-H22 -126°; C3-C4-C6-O7 126°; C4-C6-C8-C9 -177°; C6-C8-C9-C10 106°; hydrogen bond O5-H···O7 1.98 Å,7.74
5,C2-C3-C4-O5 79°; C3-C4-O5-H22 -124°; C3-C4-C6-O7 124°; C4-C6-C8-C9 168°; C6-C8-C9-C10 101°; hydrogen bond O5-H···O7 1.97 Å,7.77

### N#CCCC(=O)[C@H](O)C#N

conformer,shape,relative energy (kJ/mol)
1,C2-C3-C4-C5 -68°; C3-C4-C5-O6 -20°; C4-C5-C7-O8 174°; C5-C7-O8-H16 3°; hydrogen bond O8-H···O6 2.00 Å,0.00
2,C2-C3-C4-C5 -178°; C3-C4-C5-O6 3°; C4-C5-C7-O8 -175°; C5-C7-O8-H16 -9°; hydrogen bond O8-H···O6 2.01 Å,0.62
3,C2-C3-C4-C5 69°; C3-C4-C5-O6 8°; C4-C5-C7-O8 -177°; C5-C7-O8-H16 -8°; hydrogen bond O8-H···O6 2.00 Å,3.92